# Bond strengths of CCCCl (calculated, gas phase, 298.15 K, from a machine-learned potential, ±0.016 eV)

{"bond": "C-C", "radicals_formed": "methyl radical ([CH3]) + [CH2]CCl", "bond_dissociation_enthalpy_ev": 3.886}
{"bond": "C-C", "radicals_formed": "ethyl radical ([CH2]C) + [CH2]Cl", "bond_dissociation_enthalpy_ev": 3.830}
{"bond": "C-Cl", "radicals_formed": "[CH2]CC + chlorine atom ([Cl])", "bond_dissociation_enthalpy_ev": 3.692}
{"bond": "C-H", "radicals_formed": "[CH2]CCCl + hydrogen atom ([H])", "bond_dissociation_enthalpy_ev": 4.417}
{"bond": "C-H", "radicals_formed": "C[CH]CCl + hydrogen atom ([H])", "bond_dissociation_enthalpy_ev": 4.237}
{"bond": "C-H", "radicals_formed": "CC[CH]Cl + hydrogen atom ([H])", "bond_dissociation_enthalpy_ev": 4.238}